# Reaction enthalpies from bond strengths, calculated (isolated molecules, 298.15 K, bond dissociation enthalpies in kJ/mol, ±2 kJ/mol)

COCC#CC1CO1 + hydrogen ([H][H]) -> ethylene oxide (C1CO1) + methoxymethylacetylene (C#CCOC); broken C-C in COCC#CC1CO1 536, H-H in hydrogen ([H][H]) 435; formed C-H in ethylene oxide (C1CO1) 435, C-H in methoxymethylacetylene (C#CCOC) 556; ΔH 971 - 991 = -20 kJ/mol

COCC#CCC1CCC1 + methane (C) -> methylcyclobutane (CC1CCC1) + CC#CCOC; broken C-C in COCC#CCC1CCC1 335, C-H in methane (C) 438; formed C-C in methylcyclobutane (CC1CCC1) 379, C-H in CC#CCOC 381; ΔH 773 - 760 = 13 kJ/mol

COCC#CCOC(C)=O + ammonia (N) -> COCC#CCN + acetic acid (CC(=O)O); broken C-O in COCC#CCOC(C)=O 313, N-H in ammonia (N) 449; formed C-N in COCC#CCN 309, O-H in acetic acid (CC(=O)O) 457; ΔH 762 - 766 = -4 kJ/mol